**Bond dissociation enthalpies (calculated, isolated molecules, 298.15 K, ±0.5 kcal/mol)**

**N#CCC=NCBr**

{"bond": "C-C", "radicals_formed": "[C]#N + [CH2]C=NCBr", "bond_dissociation_enthalpy_kcal_per_mol": 106.5}
{"bond": "C-H", "radicals_formed": "N#CC[C]=NCBr + hydrogen atom ([H])", "bond_dissociation_enthalpy_kcal_per_mol": 99.8}
{"bond": "C-H", "radicals_formed": "N#CCC=N[CH]Br + hydrogen atom ([H])", "bond_dissociation_enthalpy_kcal_per_mol": 86.6}
{"bond": "C-H", "radicals_formed": "N#C[CH]C=NCBr + hydrogen atom ([H])", "bond_dissociation_enthalpy_kcal_per_mol": 84.5}
{"bond": "C-C", "radicals_formed": "[CH2]C#N + [CH]=NCBr", "bond_dissociation_enthalpy_kcal_per_mol": 82.7}
{"bond": "C-N", "radicals_formed": "[N]=CCC#N + [CH2]Br", "bond_dissociation_enthalpy_kcal_per_mol": 75.0}
{"bond": "C-Br", "radicals_formed": "[CH2]N=CCC#N + bromine atom ([Br])", "bond_dissociation_enthalpy_kcal_per_mol": 57.1}

**O=Cc1ncc(CO)cn1**

{"bond": "C-H", "radicals_formed": "O=Cc1n[c]c(CO)cn1 + hydrogen atom ([H])", "bond_dissociation_enthalpy_kcal_per_mol": 105.8}
{"bond": "O-H", "radicals_formed": "[O]Cc1cnc(C=O)nc1 + hydrogen atom ([H])", "bond_dissociation_enthalpy_kcal_per_mol": 105.7}
{"bond": "C-C", "radicals_formed": "O=Cc1nc[c]cn1 + [CH2]O", "bond_dissociation_enthalpy_kcal_per_mol": 100.7}
{"bond": "C-H", "radicals_formed": "O=[C]c1ncc(CO)cn1 + hydrogen atom ([H])", "bond_dissociation_enthalpy_kcal_per_mol": 91.5}
{"bond": "C-C", "radicals_formed": "formyl radical ([CH]=O) + OCc1cn[c]nc1", "bond_dissociation_enthalpy_kcal_per_mol": 91.5}
{"bond": "C-H", "radicals_formed": "O=Cc1ncc([CH]O)cn1 + hydrogen atom ([H])", "bond_dissociation_enthalpy_kcal_per_mol": 81.0}
{"bond": "C-O", "radicals_formed": "[CH2]c1cnc(C=O)nc1 + hydroxyl radical ([OH])", "bond_dissociation_enthalpy_kcal_per_mol": 80.0}

**C1CC(C2=NCCO2)C1**

{"bond": "C-C", "radicals_formed": "[CH]1CCC1 + [C]1=NCCO1", "bond_dissociation_enthalpy_kcal_per_mol": 109.5}
{"bond": "C-H", "radicals_formed": "[CH]1CCC1C1=NCCO1 + hydrogen atom ([H])", "bond_dissociation_enthalpy_kcal_per_mol": 101.2}
{"bond": "C-H", "radicals_formed": "[CH]1CC(C2=NCCO2)C1 + hydrogen atom ([H])", "bond_dissociation_enthalpy_kcal_per_mol": 100.1}
{"bond": "C-H", "radicals_formed": "[CH]1CN=C(C2CCC2)O1 + hydrogen atom ([H])", "bond_dissociation_enthalpy_kcal_per_mol": 95.1}
{"bond": "C-H", "radicals_formed": "C1C[C](C2=NCCO2)C1 + hydrogen atom ([H])", "bond_dissociation_enthalpy_kcal_per_mol": 90.9}
{"bond": "C-H", "radicals_formed": "[CH]1COC(C2CCC2)=N1 + hydrogen atom ([H])", "bond_dissociation_enthalpy_kcal_per_mol": 87.1}

**CCOCC(C)(COCc1nncs1)c1ccnnc1C**

{"bond": "C-H", "radicals_formed": "CCOCC(C)(COCc1nn[c]s1)c1ccnnc1C + hydrogen atom ([H])", "bond_dissociation_enthalpy_kcal_per_mol": 114.9}
{"bond": "C-H", "radicals_formed": "CCOCC(C)(COCc1nncs1)c1c[c]nnc1C + hydrogen atom ([H])", "bond_dissociation_enthalpy_kcal_per_mol": 108.9}
{"bond": "C-H", "radicals_formed": "CCOCC(C)(COCc1nncs1)c1[c]cnnc1C + hydrogen atom ([H])", "bond_dissociation_enthalpy_kcal_per_mol": 108.8}
{"bond": "C-C", "radicals_formed": "[CH2]OCC(C)(COCC)c1ccnnc1C + [c]1nncs1", "bond_dissociation_enthalpy_kcal_per_mol": 105.9}
{"bond": "C-H", "radicals_formed": "[CH2]COCC(C)(COCc1nncs1)c1ccnnc1C + hydrogen atom ([H])", "bond_dissociation_enthalpy_kcal_per_mol": 102.7}
{"bond": "C-H", "radicals_formed": "[CH2]C(COCC)(COCc1nncs1)c1ccnnc1C + hydrogen atom ([H])", "bond_dissociation_enthalpy_kcal_per_mol": 101.3}
{"bond": "C-C", "radicals_formed": "CCOC[C](C)COCc1nncs1 + Cc1[c]ccnn1", "bond_dissociation_enthalpy_kcal_per_mol": 98.1}
{"bond": "C-C", "radicals_formed": "CCOCC(C)(COCc1nncs1)c1[c]nncc1 + methyl radical ([CH3])", "bond_dissociation_enthalpy_kcal_per_mol": 96.7}
{"bond": "C-H", "radicals_formed": "CCO[CH]C(C)(COCc1nncs1)c1ccnnc1C + hydrogen atom ([H])", "bond_dissociation_enthalpy_kcal_per_mol": 96.3}
{"bond": "C-H", "radicals_formed": "CCOCC(C)([CH]OCc1nncs1)c1ccnnc1C + hydrogen atom ([H])", "bond_dissociation_enthalpy_kcal_per_mol": 96.0}
{"bond": "C-H", "radicals_formed": "C[CH]OCC(C)(COCc1nncs1)c1ccnnc1C + hydrogen atom ([H])", "bond_dissociation_enthalpy_kcal_per_mol": 95.4}
{"bond": "C-H", "radicals_formed": "[CH2]c1nnccc1C(C)(COCC)COCc1nncs1 + hydrogen atom ([H])", "bond_dissociation_enthalpy_kcal_per_mol": 95.2}
{"bond": "C-C", "radicals_formed": "methyl radical ([CH3]) + [CH2]OCC(C)(COCc1nncs1)c1ccnnc1C", "bond_dissociation_enthalpy_kcal_per_mol": 91.2}
{"bond": "C-O", "radicals_formed": "[CH2]C(C)(COCC)c1ccnnc1C + [O]Cc1nncs1", "bond_dissociation_enthalpy_kcal_per_mol": 89.2}
{"bond": "C-H", "radicals_formed": "CCOCC(C)(CO[CH]c1nncs1)c1ccnnc1C + hydrogen atom ([H])", "bond_dissociation_enthalpy_kcal_per_mol": 87.5}
{"bond": "C-O", "radicals_formed": "CC[O] + [CH2]C(C)(COCc1nncs1)c1ccnnc1C", "bond_dissociation_enthalpy_kcal_per_mol": 86.5}
{"bond": "C-O", "radicals_formed": "ethyl radical ([CH2]C) + Cc1nnccc1C(C)(C[O])COCc1nncs1", "bond_dissociation_enthalpy_kcal_per_mol": 86.0}
{"bond": "C-C", "radicals_formed": "CCOC[C](COCc1nncs1)c1ccnnc1C + methyl radical ([CH3])", "bond_dissociation_enthalpy_kcal_per_mol": 79.4}
{"bond": "C-C", "radicals_formed": "CCOC[C](C)c1ccnnc1C + [CH2]OCc1nncs1", "bond_dissociation_enthalpy_kcal_per_mol": 78.5}
{"bond": "C-O", "radicals_formed": "CCOCC(C)(C[O])c1ccnnc1C + [CH2]c1nncs1", "bond_dissociation_enthalpy_kcal_per_mol": 76.5}
{"bond": "C-C", "radicals_formed": "[CH2]OCC + C[C](COCc1nncs1)c1ccnnc1C", "bond_dissociation_enthalpy_kcal_per_mol": 73.9}

**C[Si](C)(C)CC(=O)C=[N+]=[N-]**

{"bond": "C-H", "radicals_formed": "C[Si](C)(C)CC(=O)[C]=[N+]=[N-] + hydrogen atom ([H])", "bond_dissociation_enthalpy_kcal_per_mol": 104.6}
{"bond": "C-H", "radicals_formed": "[CH2][Si](C)(C)CC(=O)C=[N+]=[N-] + hydrogen atom ([H])", "bond_dissociation_enthalpy_kcal_per_mol": 101.3}
{"bond": "C-H", "radicals_formed": "C[Si](C)(C)[CH]C(=O)C=[N+]=[N-] + hydrogen atom ([H])", "bond_dissociation_enthalpy_kcal_per_mol": 94.9}
{"bond": "C-Si", "radicals_formed": "methyl radical ([CH3]) + C[Si](C)CC(=O)C=[N+]=[N-]", "bond_dissociation_enthalpy_kcal_per_mol": 92.7}
{"bond": "C-Si", "radicals_formed": "C[Si](C)C + [CH2]C(=O)C=[N+]=[N-]", "bond_dissociation_enthalpy_kcal_per_mol": 89.0}
{"bond": "C-C", "radicals_formed": "C[Si](C)(C)C[C]=O + [CH]=[N+]=[N-]", "bond_dissociation_enthalpy_kcal_per_mol": 88.5}
{"bond": "C-C", "radicals_formed": "[CH2][Si](C)(C)C + [N-]=[N+]=C[C]=O", "bond_dissociation_enthalpy_kcal_per_mol": 84.7}

**C#Cc1cccc(CCC(F)(F)F)c1**

{"bond": "C-C", "radicals_formed": "[C]#C + FC(F)(F)CCc1c[c]ccc1", "bond_dissociation_enthalpy_kcal_per_mol": 139.7}
{"bond": "C-H", "radicals_formed": "[C]#Cc1cccc(CCC(F)(F)F)c1 + hydrogen atom ([H])", "bond_dissociation_enthalpy_kcal_per_mol": 131.9}
{"bond": "C-F", "radicals_formed": "C#Cc1cccc(CC[C](F)F)c1 + fluorine atom ([F])", "bond_dissociation_enthalpy_kcal_per_mol": 127.6}
{"bond": "C-H", "radicals_formed": "C#Cc1[c]ccc(CCC(F)(F)F)c1 + hydrogen atom ([H])", "bond_dissociation_enthalpy_kcal_per_mol": 114.3}
{"bond": "C-H", "radicals_formed": "C#Cc1[c]c(CCC(F)(F)F)ccc1 + hydrogen atom ([H])", "bond_dissociation_enthalpy_kcal_per_mol": 114.0}
{"bond": "C-H", "radicals_formed": "C#Cc1cc[c]c(CCC(F)(F)F)c1 + hydrogen atom ([H])", "bond_dissociation_enthalpy_kcal_per_mol": 113.0}
{"bond": "C-H", "radicals_formed": "C#Cc1c[c]cc(CCC(F)(F)F)c1 + hydrogen atom ([H])", "bond_dissociation_enthalpy_kcal_per_mol": 113.0}
{"bond": "C-C", "radicals_formed": "C#Cc1c[c]ccc1 + [CH2]CC(F)(F)F", "bond_dissociation_enthalpy_kcal_per_mol": 103.7}
{"bond": "C-H", "radicals_formed": "C#Cc1cccc(C[CH]C(F)(F)F)c1 + hydrogen atom ([H])", "bond_dissociation_enthalpy_kcal_per_mol": 102.5}
{"bond": "C-C", "radicals_formed": "C#Cc1cccc(C[CH2])c1 + F[C](F)F", "bond_dissociation_enthalpy_kcal_per_mol": 101.8}
{"bond": "C-H", "radicals_formed": "C#Cc1cccc([CH]CC(F)(F)F)c1 + hydrogen atom ([H])", "bond_dissociation_enthalpy_kcal_per_mol": 89.3}
{"bond": "C-C", "radicals_formed": "C#Cc1cccc([CH2])c1 + [CH2]C(F)(F)F", "bond_dissociation_enthalpy_kcal_per_mol": 81.0}